# Geometry (calculated, gas phase, Å, at the energy minimum)

19
C5H9N3O2
H -1.985 -0.478 -0.604
C 0.227 -1.780 -0.041
H 0.525 2.745 1.204
N 0.802 -0.513 -2.036
H -0.118 1.908 2.629
H 0.835 -1.408 -2.506
N 2.609 -1.580 1.020
H -1.183 2.925 1.667
C -0.343 2.237 1.617
C 1.562 -1.688 0.543
O -1.788 0.419 1.051
N 0.075 0.673 -0.196
H -0.509 -1.820 0.760
H 0.137 -2.691 -0.631
H 0.459 0.167 -2.703
C -0.106 -0.570 -0.936
C -0.755 1.036 0.813
O -1.428 -0.684 -1.374
H 0.982 1.100 -0.276
SMILES: CC(=O)N[C@](N)(O)CC#N

22
C9H9F2NO
H 3.514 -0.689 1.005
F 1.351 -3.452 -0.858
C -0.101 0.294 0.015
H -1.919 -0.213 -0.774
C 2.098 -2.790 0.064
C 0.347 -1.019 -0.152
H 2.717 1.637 1.301
C 2.053 0.886 0.897
H 2.039 -3.354 0.995
H -3.667 0.959 -1.584
C 0.759 1.256 0.544
H -4.172 1.270 0.081
H -3.898 2.627 -1.015
C 1.640 -1.368 0.203
H -0.313 -1.767 -0.571
C -3.555 1.636 -0.739
C -2.123 1.739 -0.270
O -1.660 2.765 0.184
C 2.504 -0.416 0.736
H 0.415 2.267 0.671
F 3.389 -2.834 -0.355
N -1.420 0.566 -0.380
SMILES: CC(=O)Nc1cccc(C(F)F)c1

31
C12H11N5O3
H 2.187 -1.717 -0.501
H 6.195 -0.224 -0.306
O 0.458 1.726 0.296
C 5.130 -0.058 -0.230
H 5.333 2.031 0.228
H -4.873 0.014 0.280
H 2.879 2.404 0.401
C 0.947 0.654 0.087
H -0.196 -1.386 2.125
C 2.395 0.368 -0.033
N -3.152 0.940 -3.236
C 3.279 1.428 0.169
C -1.177 -0.297 0.005
C 2.878 -0.904 -0.337
H -2.154 0.870 -3.173
O -5.127 0.793 -2.124
C -3.914 0.678 -2.152
C -1.832 -0.606 1.223
C -3.799 -0.083 0.221
C 4.248 -1.113 -0.434
O 0.191 -0.488 -0.056
N -1.736 -1.521 3.446
H -2.578 -2.000 3.142
N -1.101 -0.992 2.308
N -1.804 0.098 -1.056
H 4.626 -2.097 -0.670
C -3.147 0.217 -0.957
C 4.646 1.213 0.071
H -2.053 -0.740 4.006
N -3.149 -0.504 1.317
H -3.598 1.298 -4.059
SMILES: NNc1ncc(C(N)=O)nc1OC(=O)c1ccccc1

24
C12H10ClN
H 0.313 0.273 -2.141
H 0.459 -2.144 -1.797
C -0.968 0.689 0.983
C -1.886 1.252 -1.158
C 1.650 0.091 -0.411
C 2.833 -2.121 0.307
H -2.124 1.306 2.691
C 1.772 -1.233 -0.256
C -2.053 1.281 1.614
N 4.804 -0.692 1.269
Cl -4.405 2.607 1.623
C -0.870 0.663 -0.409
H -0.182 0.248 1.582
H -3.765 2.309 -1.126
C -2.980 1.851 -0.542
C 3.945 -1.341 0.849
H -0.311 -1.972 -0.200
C 0.293 -0.002 -1.085
H -1.825 1.246 -2.238
H 3.217 -2.795 -0.461
H 2.424 -2.749 1.100
C -3.053 1.859 0.842
C 0.433 -1.557 -0.879
H 2.281 0.931 -0.157
SMILES: N#CCC1=C[C@H](c2ccc(Cl)cc2)C1

15
C4H7N3O
C -1.143 0.569 1.260
C -0.485 0.698 0.010
H -1.701 1.329 1.778
N -0.440 1.815 -0.842
N 0.849 -0.954 -1.369
H 0.117 -2.326 0.808
H -1.261 -1.211 2.599
H 0.499 2.005 -1.161
H -0.810 2.641 -0.401
C 0.095 -0.519 -0.273
C -0.926 -0.718 1.704
O 2.167 -0.319 -1.338
H 0.444 -0.570 -2.214
N -0.164 -1.364 0.783
H 2.757 -1.076 -1.343
SMILES: Nc1cc[nH]c1NO

32
C12H14FN3OS
C -2.069 2.486 0.188
O 1.421 0.664 -3.407
H 1.100 -0.550 2.814
N 1.919 0.225 -0.942
C 0.452 -0.702 0.735
H -3.413 1.675 -1.401
H -0.488 -1.266 2.571
N 1.824 -0.311 0.353
H -1.237 3.917 1.633
C -1.958 3.668 0.875
C 0.525 -1.221 2.175
C 2.384 -0.623 -1.911
C -1.204 1.372 0.388
N 2.226 -0.486 -3.174
H 0.693 -3.305 2.775
H 0.350 -4.030 0.549
F -4.837 4.040 -1.466
C -3.793 3.686 -0.726
H 2.977 -1.460 -1.572
C -0.486 0.414 0.562
H 0.198 -1.848 -1.114
C 0.043 -1.957 -0.042
C 0.873 -3.077 0.595
H 1.814 -3.197 0.063
S -3.146 4.810 0.403
H 1.181 0.857 -1.227
H 2.140 0.405 0.995
H -1.023 -2.119 0.123
H 2.207 -2.594 2.250
H 1.338 0.658 -4.362
C 1.138 -2.625 2.051
C -3.149 2.496 -0.755
SMILES: O/N=C\NNC1(C#Cc2csc(F)c2)CCCC1